# Geometry (computed, isolated molecules, Å, at the energy minimum)

## CS[C@@H]1CSC[C@@H]2C[C@H](Sc3nncs3)[C@H](CCO)CC[C@@H]21, C15H24N2OS4

Rotational constants (GHz): 0.245, 0.129, 0.102

46
CS[C@@H]1CSC[C@@H]2C[C@H](Sc3nncs3)[C@H](CCO)CC[C@@H]21 C15H24N2OS4
C -4.895 0.431 2.192
S -3.520 -0.607 1.665
C -2.773 0.508 0.434
C -3.555 0.498 -0.869
S -2.974 1.801 -1.976
C -1.252 1.271 -2.033
C -0.584 1.144 -0.666
C 0.896 0.800 -0.916
C 1.619 0.095 0.234
S 3.403 0.507 0.226
C 3.301 2.158 0.759
N 2.208 2.773 1.122
N 2.441 4.069 1.513
C 3.693 4.390 1.432
S 4.726 3.137 0.858
C 1.526 -1.441 0.202
C 1.977 -2.038 -1.138
C 2.512 -3.447 -0.996
O 3.706 -3.377 -0.226
C 0.130 -1.942 0.595
C -1.054 -1.320 -0.147
C -1.292 0.144 0.262
H -5.577 0.636 1.370
H -4.530 1.364 2.614
H -5.431 -0.121 2.960
H -2.823 1.515 0.858
H -3.475 -0.475 -1.358
H -4.611 0.698 -0.695
H -1.198 0.322 -2.572
H -0.726 2.015 -2.633
H -0.626 2.120 -0.176
H 0.979 0.175 -1.808
H 1.406 1.733 -1.151
H 1.261 0.465 1.193
H 4.065 5.365 1.702
H 2.221 -1.811 0.960
H 1.147 -2.055 -1.849
H 2.767 -1.431 -1.587
H 1.776 -4.092 -0.504
H 2.717 -3.864 -1.985
H 4.037 -4.266 -0.093
H 0.112 -3.025 0.451
H -0.020 -1.776 1.665
H -1.940 -1.916 0.080
H -0.914 -1.400 -1.229
H -0.858 0.271 1.258

## CS[C@@H]1CSC[C@@H]2C[C@H](Sc3nncs3)[C@H](CCO)CC[C@H]21, C15H24N2OS4

Rotational constants (GHz): 0.327, 0.122, 0.107

46
CS[C@@H]1CSC[C@@H]2C[C@H](Sc3nncs3)[C@H](CCO)CC[C@H]21 C15H24N2OS4
C -2.093 3.261 -4.156
S -1.628 1.743 -3.305
C -0.572 2.434 -1.987
C 0.759 2.839 -2.607
S 1.885 3.609 -1.432
C 1.926 2.225 -0.281
C 0.535 1.865 0.237
C 0.643 0.894 1.437
C 0.397 -0.611 1.268
S 1.350 -1.288 -0.148
C 2.257 -2.577 0.590
N 2.088 -3.091 1.779
N 2.969 -4.110 2.048
C 3.768 -4.340 1.056
S 3.534 -3.319 -0.311
C -1.087 -1.015 1.243
C -1.277 -2.524 1.427
C -1.289 -2.980 2.880
O -0.153 -2.577 3.622
C -1.868 -0.523 0.028
C -1.767 0.970 -0.269
C -0.416 1.383 -0.872
H -2.638 3.924 -3.488
H -2.746 2.970 -4.976
H -1.229 3.776 -4.569
H -1.077 3.317 -1.582
H 1.237 1.959 -3.043
H 0.610 3.564 -3.405
H 2.403 1.368 -0.759
H 2.561 2.543 0.546
H 0.107 2.795 0.627
H 1.638 1.016 1.870
H -0.060 1.209 2.211
H 0.838 -1.093 2.136
H 4.522 -5.110 1.080
H -1.507 -0.519 2.126
H -2.233 -2.821 0.987
H -0.508 -3.066 0.869
H -1.409 -4.068 2.916
H -2.147 -2.539 3.390
H 0.632 -2.906 3.162
H -2.916 -0.781 0.196
H -1.555 -1.084 -0.859
H -2.562 1.229 -0.966
H -1.951 1.547 0.643
H 0.029 0.504 -1.358

## C[C@@H]1CO[C@@H](Oc2cn(B(O)O)nn2)SC1, C7H12BN3O4S

Rotational constants (GHz): 1.442, 0.188, 0.175

28
C[C@@H]1CO[C@@H](Oc2cn(B(O)O)nn2)SC1 C7H12BN3O4S
C 3.119 2.875 1.672
C 1.811 2.107 1.814
C 1.818 0.908 0.877
O 0.638 0.124 0.986
C -0.482 0.815 0.544
O -1.560 -0.074 0.528
C -1.528 -0.989 -0.465
C -2.284 -2.126 -0.543
N -1.922 -2.671 -1.736
B -2.357 -3.895 -2.422
O -3.298 -4.637 -1.801
O -1.809 -4.213 -3.611
N -0.991 -1.900 -2.337
N -0.752 -0.877 -1.571
S -0.967 2.155 1.661
C 0.624 3.013 1.514
H 3.146 3.727 2.350
H 3.238 3.252 0.655
H 3.974 2.238 1.897
H 1.708 1.733 2.835
H 2.641 0.237 1.115
H 1.937 1.246 -0.161
H -0.295 1.223 -0.454
H -3.008 -2.570 0.111
H -3.532 -5.422 -2.299
H -1.161 -3.552 -3.878
H 0.714 3.430 0.507
H 0.580 3.845 2.215

## C[C@@H]1CO[C@H](Oc2cn(B(O)O)nn2)SC1, C7H12BN3O4S

Rotational constants (GHz): 1.248, 0.207, 0.194

28
C[C@@H]1CO[C@H](Oc2cn(B(O)O)nn2)SC1 C7H12BN3O4S
C -4.186 -0.244 -0.130
C -2.965 -1.049 0.287
C -1.793 -0.107 0.568
O -0.544 -0.779 0.375
C -0.165 -0.844 -0.955
O 0.283 0.397 -1.461
C 1.452 0.822 -0.934
C 2.148 0.433 0.180
N 3.244 1.242 0.173
B 4.380 1.355 1.094
O 5.336 2.274 0.856
O 4.393 0.512 2.150
N 3.195 2.078 -0.889
N 2.117 1.826 -1.563
S -1.530 -1.314 -2.066
C -2.552 -2.070 -0.777
H -5.063 -0.883 -0.222
H -4.006 0.238 -1.092
H -4.411 0.534 0.600
H -3.192 -1.608 1.198
H -1.793 0.235 1.600
H -1.836 0.765 -0.088
H 0.653 -1.564 -0.998
H 1.960 -0.288 0.951
H 5.139 2.773 0.055
H 5.160 0.641 2.711
H -2.001 -2.897 -0.336
H -3.423 -2.478 -1.288